## Electron affinities of radicals (computed, isolated molecules, 298.15 K, from a machine-learned potential, ±2 kJ/mol)

| radical | anion | electron affinity (kJ/mol) |
| --- | --- | --- |
| NC(=O)c1nc(C[O])cs1 | NC(=O)c1nc(C[O-])cs1 | 237.3 |
| [NH]C(=O)c1nc(Cc2ccccc2)cs1 | [NH-]C(=O)c1nc(Cc2ccccc2)cs1 | 318.9 |
| [NH]C(=O)c1nc(CO)cs1 | [NH-]C(=O)c1nc(CO)cs1 | 334.0 |